# Heats of reaction (computed, isolated molecules, 298.15 K, ±0.6 kcal/mol)

{"reaction": "OCCc1cnnnc1 + ClCl (chlorine) -> OCCc1cnnnc1Cl + Cl (hydrogen chloride)", "type": "chlorination of the aromatic ring", "heat_of_reaction_kcal_per_mol": -30.1, "gibbs_energy_of_reaction_kcal_per_mol": -29.4, "log10_k": 21.5}
{"reaction": "OCCc1cnnnc1 -> O=CCc1cnnnc1 + [H][H] (hydrogen)", "type": "loss of hydrogen from the alcohol", "heat_of_reaction_kcal_per_mol": 19.4, "gibbs_energy_of_reaction_kcal_per_mol": 10.6, "log10_k": -7.8}
{"reaction": "OCCc1cnnnc1 + C (methane) -> CCc1cnnnc1 + CO (methanol)", "type": "exchange of groups with methane", "heat_of_reaction_kcal_per_mol": 5.9, "gibbs_energy_of_reaction_kcal_per_mol": 3.7, "log10_k": -2.7}
{"reaction": "OCCc1cnnnc1 + O[N+](=O)[O-] (nitric acid) -> O=[N+]([O-])c1nnncc1CCO + O (water)", "type": "nitration of the aromatic ring with nitric acid", "heat_of_reaction_kcal_per_mol": -24.2, "gibbs_energy_of_reaction_kcal_per_mol": -22.7, "log10_k": 16.7}
{"reaction": "OCCc1cnnnc1 + ClCl (chlorine) -> OC(Cl)Cc1cnnnc1 + Cl (hydrogen chloride)", "type": "chlorination of a saturated carbon", "heat_of_reaction_kcal_per_mol": -33.3, "gibbs_energy_of_reaction_kcal_per_mol": -32.3, "log10_k": 23.7}
{"reaction": "OCCc1cnnnc1 -> C=Cc1cnnnc1 + O (water)", "type": "loss of water", "heat_of_reaction_kcal_per_mol": 7.7, "gibbs_energy_of_reaction_kcal_per_mol": -3.4, "log10_k": 2.5}
{"reaction": "OCCc1cnnnc1 + C (methane) -> CCO (ethanol) + Cc1cnnnc1", "type": "exchange of groups with methane", "heat_of_reaction_kcal_per_mol": 2.7, "gibbs_energy_of_reaction_kcal_per_mol": 0.1, "log10_k": -0.1}
{"reaction": "OCCc1cnnnc1 + ClCl (chlorine) -> OCC(Cl)c1cnnnc1 + Cl (hydrogen chloride)", "type": "chlorination of a saturated carbon", "heat_of_reaction_kcal_per_mol": -27.9, "gibbs_energy_of_reaction_kcal_per_mol": -27.1, "log10_k": 19.8}
{"reaction": "CC(C)C1CCC(=O)O1 + C (methane) -> CC (ethane) + CCC1CCC(=O)O1", "type": "exchange of groups with methane", "heat_of_reaction_kcal_per_mol": 4.4, "gibbs_energy_of_reaction_kcal_per_mol": 3.2, "log10_k": -2.3}
{"reaction": "CC(C)C1CCC(=O)O1 + C (methane) -> CC1CCC(=O)O1 + CCC (propane)", "type": "exchange of groups with methane", "heat_of_reaction_kcal_per_mol": 4.5, "gibbs_energy_of_reaction_kcal_per_mol": 2.7, "log10_k": -2.0}
{"reaction": "CC(C)C1CCC(=O)O1 + ClCl (chlorine) -> CC(C)C1(Cl)CCC(=O)O1 + Cl (hydrogen chloride)", "type": "chlorination of a saturated carbon", "heat_of_reaction_kcal_per_mol": -33.0, "gibbs_energy_of_reaction_kcal_per_mol": -32.0, "log10_k": 23.4}
{"reaction": "CC(C)C1CCC(=O)O1 + ClCl (chlorine) -> CC(C)C1CC(Cl)C(=O)O1 + Cl (hydrogen chloride)", "type": "chlorination of a saturated carbon", "heat_of_reaction_kcal_per_mol": -26.1, "gibbs_energy_of_reaction_kcal_per_mol": -25.5, "log10_k": 18.7}
{"reaction": "C=CCC(O)O -> C=CCC(=O)O + [H][H] (hydrogen)", "type": "loss of hydrogen from the alcohol", "heat_of_reaction_kcal_per_mol": 3.4, "gibbs_energy_of_reaction_kcal_per_mol": -5.8, "log10_k": 4.2}
{"reaction": "C=CCC(O)O + [H][H] (hydrogen) -> CCCC(O)O", "type": "hydrogenation of the C=C bond", "heat_of_reaction_kcal_per_mol": -29.2, "gibbs_energy_of_reaction_kcal_per_mol": -20.9, "log10_k": 15.3}
{"reaction": "C=CCC(O)O + BrBr (bromine) -> OC(O)CC(Br)CBr", "type": "addition of bromine to the C=C bond", "heat_of_reaction_kcal_per_mol": -28.9, "gibbs_energy_of_reaction_kcal_per_mol": -17.8, "log10_k": 13.0}
{"reaction": "C=CCC(O)O + Cl (hydrogen chloride) -> CC(Cl)CC(O)O", "type": "addition of hydrogen chloride to the C=C bond", "heat_of_reaction_kcal_per_mol": -17.0, "gibbs_energy_of_reaction_kcal_per_mol": -6.1, "log10_k": 4.5}
{"reaction": "C=CCC(O)O + C (methane) -> C=CCC (1-butene) + OCO", "type": "exchange of groups with methane", "heat_of_reaction_kcal_per_mol": 9.2, "gibbs_energy_of_reaction_kcal_per_mol": 7.2, "log10_k": -5.2}
{"reaction": "C=CCC(O)O + C=CC=C (1,3-butadiene) -> OC(O)CC1CC=CCC1", "type": "Diels-Alder reaction with 1,3-butadiene", "heat_of_reaction_kcal_per_mol": -38.4, "gibbs_energy_of_reaction_kcal_per_mol": -23.9, "log10_k": 17.5}
{"reaction": "C=CCC(O)O -> C=CC=CO + O (water)", "type": "loss of water", "heat_of_reaction_kcal_per_mol": 12.4, "gibbs_energy_of_reaction_kcal_per_mol": 1.2, "log10_k": -0.9}
{"reaction": "C=CCC(O)O + ClCl (chlorine) -> C=CCC(O)(O)Cl + Cl (hydrogen chloride)", "type": "chlorination of a saturated carbon", "heat_of_reaction_kcal_per_mol": -32.8, "gibbs_energy_of_reaction_kcal_per_mol": -32.1, "log10_k": 23.5}
{"reaction": "CCCC(=O)NCS + C (methane) -> CC(=O)NCS + CCC (propane)", "type": "exchange of groups with methane", "heat_of_reaction_kcal_per_mol": 3.1, "gibbs_energy_of_reaction_kcal_per_mol": 0.7, "log10_k": -0.5}
{"reaction": "CCCC(=O)NCS + ClCl (chlorine) -> CCC(Cl)C(=O)NCS + Cl (hydrogen chloride)", "type": "chlorination of a saturated carbon", "heat_of_reaction_kcal_per_mol": -30.1, "gibbs_energy_of_reaction_kcal_per_mol": -29.3, "log10_k": 21.5}
{"reaction": "CCCC(=O)NCS + O (water) -> CCCC(=O)O + NCS", "type": "hydrolysis of the C(=O)-N bond", "heat_of_reaction_kcal_per_mol": 5.2, "gibbs_energy_of_reaction_kcal_per_mol": 3.6, "log10_k": -2.6}
{"reaction": "CCCC(=O)NCS + ClCl (chlorine) -> CC(Cl)CC(=O)NCS + Cl (hydrogen chloride)", "type": "chlorination of a saturated carbon", "heat_of_reaction_kcal_per_mol": -31.4, "gibbs_energy_of_reaction_kcal_per_mol": -30.6, "log10_k": 22.4}
{"reaction": "CCC1CO1 (ethyloxirane) + O (water) -> CCC(O)CO", "type": "opening of the epoxide with water", "heat_of_reaction_kcal_per_mol": -22.2, "gibbs_energy_of_reaction_kcal_per_mol": -11.7, "log10_k": 8.6}
{"reaction": "CCC1CO1 (ethyloxirane) + C (methane) -> CC (ethane) + CC1CO1 (methyloxirane)", "type": "exchange of groups with methane", "heat_of_reaction_kcal_per_mol": 2.7, "gibbs_energy_of_reaction_kcal_per_mol": 1.9, "log10_k": -1.4}
{"reaction": "CCC1CO1 (ethyloxirane) + ClCl (chlorine) -> ClCCC1CO1 + Cl (hydrogen chloride)", "type": "chlorination of a saturated carbon", "heat_of_reaction_kcal_per_mol": -28.5, "gibbs_energy_of_reaction_kcal_per_mol": -28.1, "log10_k": 20.6}
{"reaction": "CCC1CO1 (ethyloxirane) + ClCl (chlorine) -> CCC1(Cl)CO1 + Cl (hydrogen chloride)", "type": "chlorination of a saturated carbon", "heat_of_reaction_kcal_per_mol": -32.1, "gibbs_energy_of_reaction_kcal_per_mol": -31.4, "log10_k": 23.0}
{"reaction": "C1CCNC1 (pyrrolidine) + ClCl (chlorine) -> ClC1CCCN1 + Cl (hydrogen chloride)", "type": "chlorination of a saturated carbon", "heat_of_reaction_kcal_per_mol": -37.5, "gibbs_energy_of_reaction_kcal_per_mol": -37.2, "log10_k": 27.3}
{"reaction": "C1CCNC1 (pyrrolidine) + ClCl (chlorine) -> ClC1CCNC1 + Cl (hydrogen chloride)", "type": "chlorination of a saturated carbon", "heat_of_reaction_kcal_per_mol": -30.7, "gibbs_energy_of_reaction_kcal_per_mol": -30.2, "log10_k": 22.1}
{"reaction": "CS(=O)COB(O)O + ClCl (chlorine) -> CS(=O)C(Cl)OB(O)O + Cl (hydrogen chloride)", "type": "chlorination of a saturated carbon", "heat_of_reaction_kcal_per_mol": -28.6, "gibbs_energy_of_reaction_kcal_per_mol": -28.1, "log10_k": 20.6}
{"reaction": "CS(=O)COB(O)O + ClCl (chlorine) -> O=S(CCl)COB(O)O + Cl (hydrogen chloride)", "type": "chlorination of a saturated carbon", "heat_of_reaction_kcal_per_mol": -22.4, "gibbs_energy_of_reaction_kcal_per_mol": -21.9, "log10_k": 16.1}
{"reaction": "C=CC(OC=N)C1CC1 + C (methane) -> C=CC (propene) + N=COCC1CC1", "type": "exchange of groups with methane", "heat_of_reaction_kcal_per_mol": 4.1, "gibbs_energy_of_reaction_kcal_per_mol": 1.7, "log10_k": -1.3}
{"reaction": "C=CC(OC=N)C1CC1 + ClCl (chlorine) -> C=CC(OC=N)C1(Cl)CC1 + Cl (hydrogen chloride)", "type": "chlorination of a saturated carbon", "heat_of_reaction_kcal_per_mol": -28.9, "gibbs_energy_of_reaction_kcal_per_mol": -28.0, "log10_k": 20.5}
{"reaction": "C=CC(OC=N)C1CC1 + Br (hydrogen bromide) -> N=COC(CCBr)C1CC1", "type": "addition of hydrogen bromide to the C=C bond", "heat_of_reaction_kcal_per_mol": -18.3, "gibbs_energy_of_reaction_kcal_per_mol": -7.3, "log10_k": 5.3}
{"reaction": "C=CC(OC=N)C1CC1 + C=CC=C (1,3-butadiene) -> N=COC(C1CC=CCC1)C1CC1", "type": "Diels-Alder reaction with 1,3-butadiene", "heat_of_reaction_kcal_per_mol": -40.8, "gibbs_energy_of_reaction_kcal_per_mol": -25.9, "log10_k": 19.0}
{"reaction": "C=CC(OC=N)C1CC1 + C (methane) -> C=CCOC=N + CC1CC1 (methylcyclopropane)", "type": "exchange of groups with methane", "heat_of_reaction_kcal_per_mol": 5.9, "gibbs_energy_of_reaction_kcal_per_mol": 3.7, "log10_k": -2.7}
{"reaction": "C=CC(OC=N)C1CC1 + BrBr (bromine) -> N=COC(C(Br)CBr)C1CC1", "type": "addition of bromine to the C=C bond", "heat_of_reaction_kcal_per_mol": -28.4, "gibbs_energy_of_reaction_kcal_per_mol": -16.7, "log10_k": 12.2}
{"reaction": "C=CC(OC=N)C1CC1 + Cl (hydrogen chloride) -> CC(Cl)C(OC=N)C1CC1", "type": "addition of hydrogen chloride to the C=C bond", "heat_of_reaction_kcal_per_mol": -18.2, "gibbs_energy_of_reaction_kcal_per_mol": -7.2, "log10_k": 5.2}
{"reaction": "C=CC(OC=N)C1CC1 + Cl (hydrogen chloride) -> N=COC(CCCl)C1CC1", "type": "addition of hydrogen chloride to the C=C bond", "heat_of_reaction_kcal_per_mol": -16.7, "gibbs_energy_of_reaction_kcal_per_mol": -6.0, "log10_k": 4.4}